## Geometry, calculated (isolated molecules, Å, at the energy minimum)

18
C5H10O2S
H 1.0189 0.5047 -3.4263
C 0.4782 0.2685 -1.1189
S 0.7040 -0.5847 -2.7169
O -1.7848 1.0982 -0.9208
H 0.9338 -1.5591 -0.1197
H -1.0053 2.9470 -1.9952
H -0.5630 0.6217 1.3984
C -0.6483 1.2606 -1.2742
H 0.5293 -2.0703 2.3630
H -0.1677 -0.8262 3.3977
H 1.1429 0.2411 1.5706
C 0.1635 -0.1908 1.3507
C -0.1815 -1.2444 2.3927
H 1.3954 0.8079 -0.8877
H -0.7894 -1.2313 -0.2773
C 0.1767 -0.7749 -0.0560
H -1.1756 -1.6527 2.2121
O -0.2272 2.3849 -1.8924

Structure: CCC[C@@H](S)C(=O)O